Geometry (calculated, gas phase, Å, at the energy minimum):

21
C6H11NO3
H 0.7723 1.1501 -0.7733
H 0.4577 2.8297 0.6352
H -3.2596 0.5962 -0.2629
C 0.0133 0.3797 -0.8463
H 3.0172 -2.9076 -0.5186
C 2.1029 -2.5510 -0.0588
O 2.2094 -0.7723 -1.6810
O -2.2089 1.5975 1.6277
H -2.3962 -0.1822 -1.6075
C 0.1042 2.1281 1.3893
C 1.6510 -1.3037 -0.7551
H -0.1705 0.1608 -1.8949
C -2.3901 0.0100 -0.5371
H 0.8801 1.3812 1.5507
H -2.4270 -0.9391 -0.0015
O 0.5146 -0.8248 -0.2135
H 2.2678 -2.3432 0.9962
N -1.1894 0.7615 -0.2066
H -0.0823 2.6600 2.3151
C -1.1931 1.4789 0.9708
H 1.3264 -3.3097 -0.1281
SMILES: CC(=O)OCN(C)C(C)=O

24
C7H14BrNO
H -0.6386 0.1640 -1.1608
H 2.7387 2.9063 0.4324
H 1.9077 2.1973 1.8369
C -2.5032 -0.1932 0.7339
Br 3.3470 -0.3465 -1.4723
O 0.3740 0.4715 1.8001
C -1.3866 -1.1592 0.3590
H -2.1403 0.5943 1.3906
H -2.9245 0.2652 -0.1642
H 1.1694 0.7675 -1.9651
C 2.4259 1.9808 0.9108
C 0.5546 0.4559 0.6000
H -0.9929 -1.6046 1.2738
C 1.9557 1.0858 -1.2973
C -1.9141 -2.2645 -0.5474
H 2.4584 1.9694 -1.6703
N 1.5168 1.2741 0.0215
C -0.2407 -0.4323 -0.3345
H 3.3056 1.3720 1.1258
H -3.3090 -0.7186 1.2460
H -2.7379 -2.7948 -0.0706
H 0.4566 -1.1512 -0.7760
H -2.2863 -1.8489 -1.4863
H -1.1364 -2.9903 -0.7860
SMILES: CC(C)CC(=O)N(C)CBr

25
C8H14N2O
C 0.5079 0.5598 0.1783
H -0.3190 -3.0956 -1.4437
O 1.3712 1.0570 -0.5225
H -0.5681 -0.1265 -3.7065
H -0.6049 -2.5757 -3.1049
C -0.5329 0.3452 2.4382
H -0.0849 -1.4696 0.3416
H 0.0847 -0.3428 3.0205
C -0.7550 -2.3086 -2.0594
H -1.8311 -2.2914 -1.8732
H -0.9720 1.0728 3.1192
N 0.2481 1.0508 1.4392
H -1.8035 0.2033 -2.4945
C 2.1856 1.4787 2.8178
H 0.5931 2.7992 2.5200
H 1.6305 2.5445 1.0990
H -1.3383 -0.2090 1.9717
H -0.2707 1.0931 -2.4679
C 1.1503 2.0605 1.9448
C -0.1331 -0.9513 -1.7558
N 2.9596 0.9882 3.5223
H -1.3949 -0.3957 -0.1029
C -0.7259 0.1238 -2.6578
H 0.9412 -1.0015 -1.9384
C -0.3381 -0.6090 -0.2849
SMILES: CC(C)CC(=O)N(C)CC#N

33
C10H21NO
C 0.7440 -0.2977 2.0686
C 1.5686 1.4771 3.5989
H 0.1070 1.8930 0.4793
H 1.4689 2.5102 3.9299
H 2.5956 1.3316 3.2596
C 0.5917 1.1680 2.4720
C 0.2924 -0.8437 -0.2558
H -1.6147 -0.5206 -1.2058
C -0.1945 -1.0230 -2.7395
H 0.5775 -0.9372 2.9396
N -0.1729 -0.7083 1.0195
H 0.7002 3.1358 1.5819
H -0.8819 1.0039 -3.0380
H -1.0881 -2.1894 -1.1540
H -2.0872 0.1965 1.1810
H -2.1338 -1.1496 -3.6977
H -2.0928 -1.5330 0.8008
H -1.6676 -0.9917 2.4182
H 1.8183 1.9579 0.8799
H -1.3211 -2.7065 -3.5256
C 0.0548 0.4417 -3.0769
H -0.4258 1.3199 2.8481
H 0.7605 0.8888 -2.3798
C -0.7399 -1.1658 -1.3242
O 1.4795 -0.7341 -0.5274
C -1.1628 -1.6484 -3.7355
H 1.7523 -0.4732 1.6996
C -1.5801 -0.7554 1.3592
H 0.7579 -1.5527 -2.7825
H -0.7840 -1.5592 -4.7535
H 1.4034 0.8284 4.4596
C 0.8146 2.0937 1.2840
H 0.4599 0.5432 -4.0835
SMILES: CC(C)CC(=O)N(C)CC(C)C

27
C8H14F3NO
C 1.6602 2.4431 -1.8725
H 1.8445 2.3889 0.2314
F 2.1441 1.2269 -2.1168
H -1.4156 2.8183 -1.0809
H 0.3532 -1.6240 2.1414
H -1.3429 1.2387 -1.8585
H -2.0199 -3.0143 0.8028
H -1.0587 -3.6837 2.1182
H 0.1243 -2.8959 -0.6198
C -0.2297 -1.8809 1.2558
H -2.0698 1.4122 -0.2502
C 1.0502 2.5499 -0.4920
H -1.2109 -0.7867 -0.3198
H -2.0462 -2.2480 2.3931
C 0.6771 -2.6230 0.2822
O 1.4484 0.3403 0.9884
N 0.0224 1.5690 -0.2659
F 0.7615 2.7099 -2.8352
C -0.7391 -0.5813 0.6449
H 0.6522 3.5591 -0.3893
C 0.3495 0.4600 0.4757
H -1.5176 -0.1476 1.2806
C -1.4074 -2.7544 1.6689
H 1.0534 -3.5418 0.7313
C -1.2713 1.7557 -0.9010
F 2.6581 3.3210 -2.0094
H 1.5300 -2.0113 -0.0037
SMILES: CC(C)CC(=O)N(C)CC(F)(F)F

28
C8H16N2O2
H 2.5583 1.8189 1.1940
H 0.6407 3.5165 1.4484
H -0.5899 -1.6361 -2.4402
O 0.6440 -0.4505 -1.2983
C 0.8943 2.0868 -0.1582
H 0.7339 2.0557 -1.2366
O -2.4075 -3.6339 -0.8210
N -1.3251 -2.3180 -2.3259
H 1.1366 4.2372 -0.0803
C -0.0002 1.0285 0.4771
C 0.1125 -0.3261 -0.1960
H -2.1128 -2.3288 -2.9480
C -1.2521 -1.3508 1.6270
H -1.0473 1.3412 0.4164
H -0.3191 -3.4715 0.5869
C 2.3635 1.7952 0.1191
N -0.4003 -1.4024 0.4528
C 0.5105 3.4649 0.3653
H -0.8071 -1.9258 2.4395
C -1.4510 -2.9480 -1.1351
H 0.6624 -2.7467 -0.7158
H 0.2383 0.9428 1.5398
C -0.2848 -2.7059 -0.1837
H -0.5297 3.7017 0.1398
H -2.2267 -1.7803 1.3931
H 2.6506 0.8189 -0.2662
H 2.9999 2.5453 -0.3496
H -1.3920 -0.3287 1.9558
SMILES: CC(C)CC(=O)N(C)CC(N)=O